# Computed reaction enthalpies from bond strengths (gas phase, 298.15 K, bond dissociation enthalpies in kJ/mol, machine-learned potential, ±2 kJ/mol)

Oc1ccc(S)cc1 + chloromethane (CCl) -> methane (C) + Oc1ccc(S)c(Cl)c1: ΔH -20 kJ/mol
  broken: H-C in Oc1ccc(S)cc1 473, C-Cl in chloromethane (CCl) 350
  formed: H-C in methane (C) 438, C-Cl in Oc1ccc(S)c(Cl)c1 405

N#CCNC(=O)OCCN + methane (C) -> COCCN + N#CCNC=O: ΔH 110 kJ/mol
  broken: O-C in N#CCNC(=O)OCCN 421, C-H in methane (C) 438
  formed: O-C in COCCN 351, C-H in N#CCNC=O 398